# Conformers (calculated, gas phase, atoms numbered as in the SMILES, hydrogens last, machine-learned potential, ±0.004 eV)

## C#C[C@@](C)(O)Cc1[nH]nc(C)c1NC(=O)c1nnn[nH]1

conformer  shape                                                                                                                             relative energy (eV)
1          C2-C3-O5-H25 -55°; C2-C3-C6-C7 -56°; C3-C6-C7-N8 102°; C10-C12-N13-C14 51°; C12-N13-C14-O15 -1°; hydrogen bond N13-H···O5 2.08 Å  0.000
2          C2-C3-O5-H25 28°; C2-C3-C6-C7 176°; C3-C6-C7-N8 -107°; C10-C12-N13-C14 -53°; C12-N13-C14-O15 6°; hydrogen bond N13-H···O5 2.01 Å  0.015
3          C2-C3-O5-H25 -51°; C2-C3-C6-C7 179°; C3-C6-C7-N8 46°; C10-C12-N13-C14 125°; C12-N13-C14-O15 5°; hydrogen bond N8-H···O5 2.18 Å    0.032
4          C2-C3-O5-H25 -53°; C2-C3-C6-C7 -53°; C3-C6-C7-N8 -45°; C10-C12-N13-C14 134°; C12-N13-C14-O15 6°; hydrogen bond N8-H···O5 2.17 Å   0.047

## COC(=O)c1cc(NC(C)=O)cc(OC(C)=O)n1

conformer  shape                                                                                           relative energy (eV)
1          C1-O2-C3-O4 1°; O2-C3-C5-C6 -178°; C6-C7-N8-C9 178°; C7-N8-C9-C10 -177°; C12-C13-O14-C15 -101°  0.000
2          C1-O2-C3-O4 0°; O2-C3-C5-C6 -178°; C6-C7-N8-C9 -5°; C7-N8-C9-C10 -179°; C12-C13-O14-C15 53°     0.066
3          C1-O2-C3-O4 0°; O2-C3-C5-C6 3°; C6-C7-N8-C9 180°; C7-N8-C9-C10 177°; C12-C13-O14-C15 -101°      0.072
4          C1-O2-C3-O4 0°; O2-C3-C5-C6 -2°; C6-C7-N8-C9 -178°; C7-N8-C9-C10 177°; C12-C13-O14-C15 95°      0.074

## N[C@@H](Cc1ccc(F)cc1)c1cccs1

conformer  shape                                                                      relative energy (eV)
1          H16-N1-C2-C3 60°; N1-C2-C3-C4 -179°; C2-C3-C4-C5 88°; N1-C2-C11-C12 143°   0.000
2          H16-N1-C2-C3 -180°; N1-C2-C3-C4 62°; C2-C3-C4-C5 -92°; N1-C2-C11-C12 -18°  0.011
3          H16-N1-C2-C3 178°; N1-C2-C3-C4 -63°; C2-C3-C4-C5 98°; N1-C2-C11-C12 -30°   0.025
4          H16-N1-C2-C3 61°; N1-C2-C3-C4 70°; C2-C3-C4-C5 96°; N1-C2-C11-C12 154°     0.058
5          H16-N1-C2-C3 64°; N1-C2-C3-C4 68°; C2-C3-C4-C5 92°; N1-C2-C11-C12 -29°     0.066

## COC(=O)c1ccc(/C=C/C(C)C)cc1F

conformer  shape                                                                      relative energy (eV)
1          C1-O2-C3-O4 0°; O2-C3-C5-C6 179°; C7-C8-C9-C10 -169°; C9-C10-C11-C12 121°  0.000
2          C1-O2-C3-O4 0°; O2-C3-C5-C6 178°; C7-C8-C9-C10 8°; C9-C10-C11-C12 120°     0.000
3          C1-O2-C3-O4 0°; O2-C3-C5-C6 179°; C7-C8-C9-C10 -7°; C9-C10-C11-C12 122°    0.015
4          C1-O2-C3-O4 0°; O2-C3-C5-C6 2°; C7-C8-C9-C10 10°; C9-C10-C11-C12 119°      0.036
5          C1-O2-C3-O4 0°; O2-C3-C5-C6 -9°; C7-C8-C9-C10 -10°; C9-C10-C11-C12 1°      0.051